# Conformers, calculated (gas phase, atoms numbered as in the SMILES, hydrogens last, from a machine-learned potential, ±0.4 kJ/mol)

## NCCc1cccc(CO)c1

conformer	shape	relative energy (kJ/mol)
1	H12-N1-C2-C3 176°; N1-C2-C3-C4 63°; C2-C3-C4-C5 85°; C7-C8-C9-O10 49°; C8-C9-O10-H23 55°	0.0
2	H12-N1-C2-C3 179°; N1-C2-C3-C4 64°; C2-C3-C4-C5 -97°; C7-C8-C9-O10 133°; C8-C9-O10-H23 -55°	0.0
3	H12-N1-C2-C3 -58°; N1-C2-C3-C4 -180°; C2-C3-C4-C5 91°; C7-C8-C9-O10 126°; C8-C9-O10-H23 -54°	3.2
4	H12-N1-C2-C3 -179°; N1-C2-C3-C4 -63°; C2-C3-C4-C5 -80°; C7-C8-C9-O10 30°; C8-C9-O10-H23 -173°	3.8
5	H12-N1-C2-C3 63°; N1-C2-C3-C4 -64°; C2-C3-C4-C5 98°; C7-C8-C9-O10 28°; C8-C9-O10-H23 -173°	4.6

## NCCc1cccc(N)c1

conformer	shape	relative energy (kJ/mol)
1	H11-N1-C2-C3 179°; N1-C2-C3-C4 64°; C2-C3-C4-C5 82°; C7-C8-N9-H20 157°	0.0
2	H11-N1-C2-C3 -58°; N1-C2-C3-C4 180°; C2-C3-C4-C5 90°; C7-C8-N9-H20 -155°	4.0
3	H11-N1-C2-C3 -177°; N1-C2-C3-C4 179°; C2-C3-C4-C5 91°; C7-C8-N9-H20 156°	4.2
4	H11-N1-C2-C3 72°; N1-C2-C3-C4 73°; C2-C3-C4-C5 102°; C7-C8-N9-H20 -155°	8.3
5	H11-N1-C2-C3 -172°; N1-C2-C3-C4 67°; C2-C3-C4-C5 -94°; C7-C8-N9-H20 155°	9.8